## Addition of methanol to the carbonyl group with CO by substituent (computed, gas phase, 298.15 K, machine-learned potential, ±0.6 kcal/mol)

substituent	molecule	product	reaction enthalpy (kcal/mol)
fluoromethyl	O=CCC(CF)CCCl	COC(O)CC(CF)CCCl	-10.2
bromo	O=CCC(Br)CCCl	COC(O)CC(Br)CCCl	-12.9
H	O=CCCCCCl	COC(O)CCCCCl	-11.4
isopropenyl	C=C(C)C(CC=O)CCCl	C=C(C)C(CCCl)CC(O)OC	-12.2
tert-butyl	CC(C)(C)C(CC=O)CCCl	COC(O)CC(CCCl)C(C)(C)C	-11.3
ethyl	CCC(CC=O)CCCl	CCC(CCCl)CC(O)OC	-11.2
propargyl	C#CCC(CC=O)CCCl	C#CCC(CCCl)CC(O)OC	-12.7